**Calculated bonds broken and formed (isolated molecules, 298.15 K, bond dissociation enthalpies in kJ/mol, machine-learned potential, ±2 kJ/mol)**

NC(=O)C1CCN(Br)C(=O)C1 + hydrogen, [H][H] → NC(=O)C1CCNC(=O)C1 + hydrogen bromide, Br: ΔH -154.7 kJ/mol
  broken: N-Br in NC(=O)C1CCN(Br)C(=O)C1 223.0, H-H in hydrogen, [H][H] 435.4
  formed: N-H in NC(=O)C1CCNC(=O)C1 448.4, Br-H in hydrogen bromide, Br 364.7

C#Cc1cscn1 + hydrogen fluoride, F → fluoroacetylene, C#CF + c1cscn1: ΔH 135.0 kJ/mol
  broken: C-C in C#Cc1cscn1 586.4, F-H in hydrogen fluoride, F 570.3
  formed: C-F in fluoroacetylene, C#CF 542.4, C-H in c1cscn1 479.3

O=Cc1ccnc(C=O)c1 + chloromethane, CCl → CC(=O)c1ccnc(C=O)c1 + hydrogen chloride, Cl: ΔH -61.0 kJ/mol
  broken: C-H in O=Cc1ccnc(C=O)c1 384.6, C-Cl in chloromethane, CCl 349.7
  formed: C-C in CC(=O)c1ccnc(C=O)c1 364.2, H-Cl in hydrogen chloride, Cl 431.1

O=C(F)CO + ammonia, N → NC(=O)CO + hydrogen fluoride, F: ΔH -36.1 kJ/mol
  broken: C-F in O=C(F)CO 508.4, N-H in ammonia, N 448.6
  formed: C-N in NC(=O)CO 422.8, F-H in hydrogen fluoride, F 570.3